## Calculated vibrations (isolated molecules, harmonic)

### O=C(O)[C@@H]1CCCCCC[C@H]1/N=N/c1nnsn1, C10H15N5O2S

Frequencies (harmonic, cm-1): 22, 32, 55, 65, 76, 112, 123, 140, 187, 219, 233, 258, 282, 295, 319, 358, 376, 439, 455, 470, 509, 545, 563, 600, 612, 631, 662, 733, 735, 758, 781, 796, 826, 854, 864, 873, 889, 930, 948, 954, 1009, 1027, 1035, 1050, 1072, 1114, 1125, 1138, 1144, 1169, 1192, 1229, 1230, 1244, 1265, 1278, 1303, 1307, 1318, 1331, 1335, 1369, 1378, 1388, 1393, 1398, 1407, 1414, 1435, 1458, 1480, 1491, 1493, 1498, 1512, 1518, 1588, 1810, 3020, 3026, 3027, 3032, 3041, 3044, 3059, 3065, 3068, 3074, 3083, 3085, 3105, 3118, 3771
Zero-point energy: 7.200 eV
Entropy at 298.15 K (vibrations below 60 cm^-1 counted as 60): 546.9 J/(mol K)
Rotational constants (GHz): 0.649, 0.221, 0.191

### O=C(O)[C@@H]1CCCCCNC1, C8H15NO2

Frequencies (harmonic, cm-1): 29, 42, 85, 161, 165, 250, 274, 290, 326, 343, 402, 444, 482, 491, 604, 654, 671, 727, 775, 823, 838, 865, 887, 940, 958, 1010, 1021, 1054, 1075, 1122, 1140, 1156, 1172, 1176, 1200, 1246, 1274, 1281, 1299, 1326, 1344, 1364, 1374, 1388, 1389, 1399, 1406, 1409, 1442, 1475, 1482, 1490, 1493, 1495, 1506, 1509, 1805, 2998, 3004, 3013, 3022, 3030, 3038, 3056, 3061, 3063, 3073, 3077, 3083, 3088, 3593, 3768
Zero-point energy: 6.312 eV
Entropy at 298.15 K (vibrations below 60 cm^-1 counted as 60): 431.8 J/(mol K)
Rotational constants (GHz): 2.020, 0.682, 0.563

### O=C(O)[C@@H]1CCCCSC1, C7H12O2S

Frequencies (harmonic, cm-1): 42, 73, 146, 208, 227, 249, 280, 306, 365, 397, 470, 543, 608, 631, 675, 745, 755, 789, 823, 840, 890, 925, 951, 999, 1025, 1065, 1102, 1145, 1154, 1169, 1201, 1234, 1268, 1272, 1297, 1319, 1339, 1341, 1378, 1397, 1403, 1426, 1464, 1473, 1484, 1499, 1504, 1804, 3021, 3032, 3038, 3049, 3064, 3068, 3077, 3081, 3096, 3101, 3120, 3766
Zero-point energy: 5.096 eV
Entropy at 298.15 K (vibrations below 60 cm^-1 counted as 60): 410.0 J/(mol K)
Rotational constants (GHz): 1.983, 0.775, 0.672

### O=C(O)[C@@H]1CCCN[C@@H]1C(F)F, C7H11F2NO2

Frequencies (harmonic, cm-1): 36, 54, 116, 157, 185, 210, 267, 317, 330, 363, 380, 446, 514, 530, 575, 630, 656, 733, 776, 782, 811, 870, 891, 922, 961, 1001, 1055, 1070, 1086, 1121, 1152, 1157, 1178, 1201, 1219, 1246, 1290, 1303, 1336, 1346, 1371, 1381, 1390, 1401, 1413, 1424, 1430, 1487, 1506, 1510, 1525, 1802, 3011, 3023, 3038, 3056, 3072, 3089, 3096, 3124, 3156, 3553, 3769
Zero-point energy: 5.139 eV
Entropy at 298.15 K (vibrations below 60 cm^-1 counted as 60): 431.2 J/(mol K)
Rotational constants (GHz): 1.213, 0.856, 0.613

### O=C(O)[C@@H]1CCCNc2ccccc21, C11H13NO2

Frequencies (harmonic, cm-1): 67, 90, 122, 167, 190, 265, 293, 309, 328, 359, 408, 430, 501, 533, 544, 591, 630, 702, 738, 757, 765, 779, 806, 842, 855, 875, 881, 922, 947, 961, 973, 993, 997, 1056, 1083, 1110, 1131, 1134, 1177, 1203, 1218, 1230, 1278, 1287, 1298, 1304, 1320, 1339, 1374, 1388, 1404, 1415, 1462, 1465, 1487, 1494, 1502, 1509, 1541, 1638, 1656, 1815, 3006, 3032, 3044, 3083, 3090, 3091, 3096, 3168, 3179, 3196, 3211, 3319, 3552
Zero-point energy: 6.200 eV
Entropy at 298.15 K (vibrations below 60 cm^-1 counted as 60): 432.9 J/(mol K)
Rotational constants (GHz): 1.059, 0.625, 0.502

### O=C(O)[C@@H]1CCCOC1, C6H10O3

Frequencies (harmonic, cm-1): 28, 119, 180, 244, 294, 345, 400, 454, 493, 546, 598, 658, 741, 830, 869, 888, 937, 952, 992, 1033, 1057, 1128, 1147, 1154, 1192, 1218, 1250, 1286, 1311, 1322, 1346, 1369, 1383, 1393, 1418, 1430, 1486, 1498, 1503, 1516, 1813, 2978, 2984, 3042, 3048, 3062, 3091, 3102, 3115, 3125, 3770
Zero-point energy: 4.410 eV
Entropy at 298.15 K (vibrations below 60 cm^-1 counted as 60): 373.7 J/(mol K)
Rotational constants (GHz): 3.323, 1.117, 0.923